Bond dissociation enthalpies of NC(=O)CC(N)=S, computed (isolated molecules, 298.15 K, machine-learned potential, ±1.8 kJ/mol):

bond,radicals formed,bond dissociation enthalpy (kJ/mol)
N-H,[NH]C(=O)CC(N)=S + hydrogen atom ([H]),480
C-N,amino radical ([NH2]) + NC(=S)C[C]=O,426
C-N,NC(=O)C[C]=S + amino radical ([NH2]),424
N-H,[NH]C(=S)CC(N)=O + hydrogen atom ([H]),418
C-H,NC(=O)[CH]C(N)=S + hydrogen atom ([H]),362
C-C,[CH2]C(N)=O + N[C]=S,352
C-C,N[C]=O + [CH2]C(N)=S,336